**Enthalpies of homolysis (computed, gas phase, 298.15 K, ±0.017 eV)**

FC(F)(F)C=S:

bond: radicals formed; enthalpy of homolysis (eV)
C-F: [F] + F[C](F)C=S; 4.433
C-C: F[C](F)F + [CH]=S; 3.755
C-H: FC(F)(F)[C]=S + [H]; 4.091

FC(F)C=S:

C-F: [F] + F[CH]C=S; 4.101
C-C: F[CH]F + [CH]=S; 3.672
C-H: F[C](F)C=S + [H]; 3.443
C-H: FC(F)[C]=S + [H]; 4.091

FCC=S:

C-F: [F] + [CH2]C=S; 3.914
C-C: [CH2]F + [CH]=S; 3.656
C-H: F[CH]C=S + [H]; 3.303
C-H: FC[C]=S + [H]; 3.928